**Calculated bond dissociation enthalpies (isolated molecules, 298.15 K, some bonds left out, ±2 kJ/mol)**

C#Cc1cscc1C(C)C:

bond	radicals formed	bond dissociation enthalpy (kJ/mol)
C-C	C#Cc1cscc1[CH]C + methyl radical, [CH3]	319
C-H	C#Cc1cscc1[C](C)C + hydrogen atom, [H]	370
C-H	C#Cc1cscc1C([CH2])C + hydrogen atom, [H]	422
C-C	C#Cc1[c]csc1 + isopropyl radical, C[CH]C	440
C-H	C#Cc1cs[c]c1C(C)C + hydrogen atom, [H]	492
C-H	C#Cc1[c]scc1C(C)C + hydrogen atom, [H]	496
C-H	[C]#Cc1cscc1C(C)C + hydrogen atom, [H]	537
C-C	[C]#C + CC(C)c1[c]csc1	594

NC(=O)C1CCCC(Br)N1:

bond	radicals formed	bond dissociation enthalpy (kJ/mol)
C-Br	NC(=O)C1CCC[CH]N1 + bromine atom, [Br]	290
C-C	N[C]=O + BrC1CCC[CH]N1	341
C-H	NC(=O)C1CCC[C](Br)N1 + hydrogen atom, [H]	402
N-H	NC(=O)C1CCCC(Br)[N]1 + hydrogen atom, [H]	409
C-N	amino radical, [NH2] + O=[C]C1CCCC(Br)N1	418
C-H	NC(=O)C1C[CH]CC(Br)N1 + hydrogen atom, [H]	419
C-H	NC(=O)C1[CH]CCC(Br)N1 + hydrogen atom, [H]	419
N-H	[NH]C(=O)C1CCCC(Br)N1 + hydrogen atom, [H]	471

CSCN(C)C(=O)CNC(C)=O:

bond	radicals formed	bond dissociation enthalpy (kJ/mol)
C-S	C[S] + [CH2]N(C)C(=O)CNC(C)=O	279
C-S	methyl radical, [CH3] + CC(=O)NCC(=O)N(C)C[S]	314
C-C	CSCN(C)[C]=O + [CH2]NC(C)=O	339
C-H	CSCN(C)C(=O)[CH]NC(C)=O + hydrogen atom, [H]	353
C-N	[CH2]SC + C[N]C(=O)CNC(C)=O	355
C-C	CSCN(C)C(=O)CN[C]=O + methyl radical, [CH3]	373
C-N	CSC[N]C(=O)CNC(C)=O + methyl radical, [CH3]	378
C-H	CS[CH]N(C)C(=O)CNC(C)=O + hydrogen atom, [H]	389
C-N	[CH2]C(=O)N(C)CSC + CC([NH])=O	395
C-H	[CH2]SCN(C)C(=O)CNC(C)=O + hydrogen atom, [H]	395
C-N	C[N]CSC + CC(=O)NC[C]=O	397
C-H	[CH2]N(CSC)C(=O)CNC(C)=O + hydrogen atom, [H]	398
C-N	CSCN(C)C(=O)C[NH] + acetyl radical, C[C]=O	409
C-H	[CH2]C(=O)NCC(=O)N(C)CSC + hydrogen atom, [H]	412
N-H	CSCN(C)C(=O)C[N]C(C)=O + hydrogen atom, [H]	462

O=[N+]([O-])c1cocc1C(F)(F)F:

bond	radicals formed	bond dissociation enthalpy (kJ/mol)
C-N	O=[N+][O-] + FC(F)(F)c1[c]coc1	309
C-C	O=[N+]([O-])c1[c]coc1 + F[C](F)F	482
C-F	O=[N+]([O-])c1cocc1[C](F)F + fluorine atom, [F]	509
C-H	O=[N+]([O-])c1co[c]c1C(F)(F)F + hydrogen atom, [H]	512
C-H	O=[N+]([O-])c1[c]occ1C(F)(F)F + hydrogen atom, [H]	515